**Conformers (computed, isolated molecules, atoms numbered as in the SMILES, hydrogens last, from a machine-learned potential, ±0.1 kcal/mol)**

c1cc2c(nn1)NC[C@H]2O[C@H]1CCC[C@@H]2CC[C@H]21

conformer: shape | ΔE (kcal/mol)
- 1: C8-C9-O10-C11 -89°; C9-O10-C11-C12 155°; O10 on C11 axial; C16 on C15 equatorial; C17 on C18 equatorial | 0.00
- 2: C8-C9-O10-C11 -103°; C9-O10-C11-C12 68°; O10 on C11 axial; C16 on C15 equatorial; C17 on C18 equatorial | 0.10
- 3: C8-C9-O10-C11 -156°; C9-O10-C11-C12 90°; O10 on C11 axial; C16 on C15 equatorial; C17 on C18 equatorial | 0.24
- 4: C8-C9-O10-C11 61°; C9-O10-C11-C12 128°; O10 on C11 axial; C16 on C15 equatorial; C17 on C18 equatorial | 0.83
- 5: C8-C9-O10-C11 -77°; C9-O10-C11-C12 115°; O10 on C11 axial; C16 on C15 equatorial; C17 on C18 equatorial | 0.91

c1cc2c(nn1)NC[C@H]2O[C@H]1CCC[C@@H]2CC[C@@H]21

- 1: C8-C9-O10-C11 178°; C9-O10-C11-C12 74° | 0.00
- 2: C8-C9-O10-C11 -104°; C9-O10-C11-C12 69° | 0.36
- 3: C8-C9-O10-C11 72°; C9-O10-C11-C12 112° | 0.89
- 4: C8-C9-O10-C11 58°; C9-O10-C11-C12 95° | 0.94
- 5: C8-C9-O10-C11 -75°; C9-O10-C11-C12 177° | 0.98

N#CC[C@H]1C[C@H]1/C=C/c1ccccc1

- 1: C2-C3-C4-C5 -147°; C5-C6-C7-C8 -20°; C7-C8-C9-C10 -21° | 0.00
- 2: C2-C3-C4-C5 80°; C5-C6-C7-C8 -17°; C7-C8-C9-C10 4° | 0.65
- 3: C2-C3-C4-C5 -156°; C5-C6-C7-C8 137°; C7-C8-C9-C10 -22° | 1.23

CNc1[nH]cnc1NO[C@H](O)S[C@]12C[C@H](N)CN[C@@H]1CCCN2

- 1: C1-N2-C3-N4 -170°; N6-C7-N8-O9 -89°; C7-N8-O9-C10 74°; N8-O9-C10-O11 -168°; O9-C10-O11-H32 46°; S12 on C13 axial; N23 on C13 equatorial; N16 on C15 axial; C20 on C19 equatorial; S12 on C13 axial; C14 on C13 equatorial; N18 on C19 equatorial; hydrogen bond N23-H···N6 2.24 Å | 0.00
- 2: C1-N2-C3-N4 7°; N6-C7-N8-O9 -128°; C7-N8-O9-C10 -170°; N8-O9-C10-O11 -74°; O9-C10-O11-H32 -71°; hydrogen bond N2-H···N16 2.29 Å; hydrogen bond O11-H···N23 1.90 Å | 0.73
- 3: C1-N2-C3-N4 -86°; N6-C7-N8-O9 117°; C7-N8-O9-C10 -75°; N8-O9-C10-O11 -66°; O9-C10-O11-H32 -76°; hydrogen bond O11-H···N23 1.87 Å | 3.11
- 4: C1-N2-C3-N4 -54°; N6-C7-N8-O9 -82°; C7-N8-O9-C10 -78°; N8-O9-C10-O11 -58°; O9-C10-O11-H32 -49°; hydrogen bond N18-H···O9 2.28 Å | 6.86
- 5: C1-N2-C3-N4 -170°; N6-C7-N8-O9 -96°; C7-N8-O9-C10 104°; N8-O9-C10-O11 -76°; O9-C10-O11-H32 61°; hydrogen bond O11-H···N6 2.09 Å | 8.07

CNc1[nH]cnc1NO[C@H](O)S[C@]12C[C@@H](N)CN[C@H]1CCCN2

- 1: C1-N2-C3-N4 114°; N6-C7-N8-O9 -66°; C7-N8-O9-C10 107°; N8-O9-C10-O11 -90°; O9-C10-O11-H32 43°; hydrogen bond O11-H···N6 1.97 Å | 0.00
- 2: C1-N2-C3-N4 7°; N6-C7-N8-O9 -101°; C7-N8-O9-C10 110°; N8-O9-C10-O11 -64°; O9-C10-O11-H32 51°; hydrogen bond O11-H···N6 2.20 Å; hydrogen bond N23-H···O11 2.17 Å | 0.99
- 3: C1-N2-C3-N4 81°; N6-C7-N8-O9 -149°; C7-N8-O9-C10 -158°; N8-O9-C10-O11 -72°; O9-C10-O11-H32 -62°; S12 on C13 axial; N23 on C13 equatorial; N16 on C15 equatorial; C20 on C19 axial; S12 on C13 equatorial; C14 on C13 axial; N18 on C19 equatorial | 2.23
- 4: C1-N2-C3-N4 113°; N6-C7-N8-O9 -77°; C7-N8-O9-C10 101°; N8-O9-C10-O11 -85°; O9-C10-O11-H32 57°; hydrogen bond O11-H···N6 1.95 Å; hydrogen bond N23-H···O9 2.23 Å | 2.37
- 5: C1-N2-C3-N4 92°; N6-C7-N8-O9 -134°; C7-N8-O9-C10 -133°; N8-O9-C10-O11 -65°; O9-C10-O11-H32 67°; hydrogen bond N23-H···O11 2.21 Å | 2.51

CNc1[nH]cnc1NO[C@H](O)S[C@]12C[C@@H](N)CN[C@@H]1CCCN2

- 1: C1-N2-C3-N4 10°; N6-C7-N8-O9 -78°; C7-N8-O9-C10 -51°; N8-O9-C10-O11 -65°; O9-C10-O11-H32 -68°; S12 on C13 axial; N23 on C13 equatorial; N16 on C15 equatorial; C20 on C19 equatorial; S12 on C13 axial; C14 on C13 equatorial; N18 on C19 equatorial; hydrogen bond N2-H···O11 2.24 Å | 0.00
- 2: C1-N2-C3-N4 -90°; N6-C7-N8-O9 -110°; C7-N8-O9-C10 -137°; N8-O9-C10-O11 63°; O9-C10-O11-H32 -76°; S12 on C13 axial; N23 on C13 equatorial; N16 on C15 equatorial; C20 on C19 equatorial; S12 on C13 axial; C14 on C13 equatorial; N18 on C19 equatorial; hydrogen bond N2-H···O11 2.25 Å | 0.18
- 3: C1-N2-C3-N4 -96°; N6-C7-N8-O9 -81°; C7-N8-O9-C10 104°; N8-O9-C10-O11 -79°; O9-C10-O11-H32 52°; S12 on C13 axial; N23 on C13 equatorial; N16 on C15 equatorial; C20 on C19 equatorial; S12 on C13 axial; C14 on C13 equatorial; N18 on C19 equatorial; hydrogen bond O11-H···N6 1.98 Å | 1.71
- 4: C1-N2-C3-N4 -171°; N6-C7-N8-O9 -65°; C7-N8-O9-C10 -121°; N8-O9-C10-O11 -71°; O9-C10-O11-H32 -58°; S12 on C13 axial; N23 on C13 equatorial; N16 on C15 equatorial; C20 on C19 equatorial; S12 on C13 axial; C14 on C13 equatorial; N18 on C19 equatorial | 2.44
- 5: C1-N2-C3-N4 -108°; N6-C7-N8-O9 -129°; C7-N8-O9-C10 -148°; N8-O9-C10-O11 -72°; O9-C10-O11-H32 -90°; hydrogen bond O11-H···N18 1.77 Å | 4.39